# Bond dissociation enthalpies (computed, isolated molecules, 298.15 K, ±1.8 kJ/mol)

## CS(=O)(=O)C1=NNCC1

bond,radicals formed,bond dissociation enthalpy (kJ/mol)
C-H,[CH2]S(=O)(=O)C1=NNCC1 + [H],439
C-H,CS(=O)(=O)C1=NN[CH]C1 + [H],377
N-H,CS(=O)(=O)C1=N[N]CC1 + [H],369
C-H,CS(=O)(=O)C1=NNC[CH]1 + [H],347
C-S,C[S](=O)=O + [C]1=NNCC1,340
C-S,[CH3] + O=[S](=O)C1=NNCC1,314

## ClCC1=NNCC1

bond,radicals formed,bond dissociation enthalpy (kJ/mol)
C-C,[CH2]Cl + [C]1=NNCC1,430
C-H,ClCC1=NN[CH]C1 + [H],376
N-H,ClCC1=N[N]CC1 + [H],364
C-H,ClCC1=NNC[CH]1 + [H],348
C-H,Cl[CH]C1=NNCC1 + [H],347
C-Cl,[Cl] + [CH2]C1=NNCC1,281

## FC1=NNCC1

bond,radicals formed,bond dissociation enthalpy (kJ/mol)
C-F,[F] + [C]1=NNCC1,528
C-H,FC1=NN[CH]C1 + [H],379
N-H,FC1=N[N]CC1 + [H],360
C-H,FC1=NNC[CH]1 + [H],345